**Binding of pairs of molecules, computed (gas phase, best geometry found, against the relaxed molecules far apart, ±0.4 kJ/mol)**

pair: interaction energy (kJ/mol)
urea, NC(N)=O with carbon disulfide, S=C=S: -11